Calculated conformers (isolated molecules, atoms numbered as in the SMILES, hydrogens last, from a machine-learned potential, ±0.4 kJ/mol):

CP(C)C(=N)Cc1ccc(F)cc1:

conformer: shape, relative energy (kJ/mol)
1: C1-P2-C4-N5 -97°; P2-C4-C6-C7 -59°; C4-C6-C7-C8 -73°, 0.00
2: C1-P2-C4-N5 -127°; P2-C4-C6-C7 60°; C4-C6-C7-C8 -117°, 1.14
3: C1-P2-C4-N5 -11°; P2-C4-C6-C7 84°; C4-C6-C7-C8 72°, 1.57
4: C1-P2-C4-N5 -90°; P2-C4-C6-C7 -77°; C4-C6-C7-C8 -55°, 3.40
5: C1-P2-C4-N5 155°; P2-C4-C6-C7 85°; C4-C6-C7-C8 -131°, 5.15

C/C(O)=C\C(F)F:

1: C1-C2-O3-H11 -179°; C2-C4-C5-F6 -117°, 0.00
2: C1-C2-O3-H11 1°; C2-C4-C5-F6 -121°, 7.10
3: C1-C2-O3-H11 -2°; C2-C4-C5-F6 -59°, 9.72

O=C(c1ncn[nH]1)N1Cc2nc[nH]c2[C@H]2CCCC[C@H]21:

1: O1-C2-C3-N4 176°; O1-C2-N8-C9 -1°; C14 on C15 axial; N8 on C20 equatorial, 0.00
2: O1-C2-C3-N4 175°; O1-C2-N8-C9 175°; C14 on C15 axial; N8 on C20 equatorial, 2.54
3: O1-C2-C3-N4 176°; O1-C2-N8-C9 -1°, 21.66

CC(C)[C@]12CCN[C@H]1OCC2:

1: C1-C2-C4-C5 60°, 0.00
2: C1-C2-C4-C5 -70°, 4.72
3: C1-C2-C4-C5 -69°, 7.94
4: C1-C2-C4-C5 174°, 11.36

CO/C=C\c1cccc(Cc2ccccc2)c1:

1: C1-O2-C3-C4 179°; C3-C4-C5-C6 179°; C8-C9-C10-C11 -61°; C9-C10-C11-C12 -56°, 0.00
2: C1-O2-C3-C4 178°; C3-C4-C5-C6 -179°; C8-C9-C10-C11 128°; C9-C10-C11-C12 135°, 0.28
3: C1-O2-C3-C4 -172°; C3-C4-C5-C6 174°; C8-C9-C10-C11 -76°; C9-C10-C11-C12 -61°, 0.39
4: C1-O2-C3-C4 -176°; C3-C4-C5-C6 0°; C8-C9-C10-C11 48°; C9-C10-C11-C12 -125°, 0.83
5: C1-O2-C3-C4 175°; C3-C4-C5-C6 1°; C8-C9-C10-C11 -110°; C9-C10-C11-C12 -121°, 0.85

CS(=O)(=O)[C@H]1CC[C@H](C(=O)O)C[C@H]1S:

1: C1-S2-C5-C6 73°; C7-C8-C9-O10 -108°; C8-C9-O11-H24 -179°; C12-C13-S14-H28 177°; S2 on C5 equatorial; C9 on C8 equatorial; S14 on C13 axial, 0.00
2: C1-S2-C5-C6 75°; C7-C8-C9-O10 -17°; C8-C9-O11-H24 178°; C12-C13-S14-H28 -178°; S2 on C5 equatorial; C9 on C8 equatorial; S14 on C13 axial, 0.08
3: C1-S2-C5-C6 -38°; C7-C8-C9-O10 108°; C8-C9-O11-H24 178°; C12-C13-S14-H28 -155°; S2 on C5 equatorial; C9 on C8 equatorial; S14 on C13 axial, 0.67
4: C1-S2-C5-C6 76°; C7-C8-C9-O10 109°; C8-C9-O11-H24 179°; C12-C13-S14-H28 -178°; S2 on C5 equatorial; C9 on C8 equatorial; S14 on C13 axial, 4.57
5: C1-S2-C5-C6 73°; C7-C8-C9-O10 -12°; C8-C9-O11-H24 179°; C12-C13-S14-H28 -52°; S2 on C5 equatorial; C9 on C8 equatorial; S14 on C13 axial, 7.82